# Binding of pairs of molecules, computed (isolated molecules, best geometry found, against the relaxed molecules far apart, from a machine-learned potential, ±0.4 kJ/mol)

| pair | binding energy (kJ/mol) | closest contact |
| --- | --- | --- |
| C[C@@H](Cl)CF with FC(F)F | 11 | H···F 2.59 Å |

16
C[C@@H](Cl)CF and FC(F)F, binding energy 11 kJ/mol
C 0.381 1.288 -1.186
C -0.961 1.146 -0.508
Cl -1.671 -0.469 -0.854
C -0.884 1.263 1.000
F -0.451 2.542 1.314
H 0.276 1.218 -2.265
H 0.803 2.260 -0.934
H 1.063 0.511 -0.846
H -1.678 1.867 -0.891
H -0.168 0.550 1.406
H -1.861 1.114 1.454
F 1.213 -3.574 1.382
C 0.967 -2.661 0.447
F 1.369 -1.474 0.908
F 1.692 -2.954 -0.629
H -0.089 -2.630 0.202